# Computed conformers (gas phase, atoms numbered as in the SMILES, hydrogens last, from a machine-learned potential, ±0.1 kcal/mol)

## CO[C@H]1[C@H](CO)CC[C@]1(S)C(=O)O

conformer	shape	relative energy (kcal/mol)
1	C1-O2-C3-C4 168°; C3-C4-C5-O6 66°; C4-C5-O6-H21 -32°; C8-C9-S10-H26 147°; C8-C9-C11-O12 -63°; hydrogen bond O6-H···O2 2.10 Å	0.00
2	C1-O2-C3-C4 164°; C3-C4-C5-O6 -63°; C4-C5-O6-H21 178°; C8-C9-S10-H26 145°; C8-C9-C11-O12 -61°	0.25
3	C1-O2-C3-C4 82°; C3-C4-C5-O6 66°; C4-C5-O6-H21 -171°; C8-C9-S10-H26 -76°; C8-C9-C11-O12 -122°	1.73
4	C1-O2-C3-C4 160°; C3-C4-C5-O6 -63°; C4-C5-O6-H21 -75°; C8-C9-S10-H26 134°; C8-C9-C11-O12 -121°	1.95
5	C1-O2-C3-C4 160°; C3-C4-C5-O6 -63°; C4-C5-O6-H21 -180°; C8-C9-S10-H26 164°; C8-C9-C11-O12 134°	2.34

## CO[C@H]1[C@H](CO)CC[C@@]1(S)C(=O)O

conformer	shape	relative energy (kcal/mol)
1	C1-O2-C3-C4 145°; C3-C4-C5-O6 -59°; C4-C5-O6-H21 -176°; C8-C9-S10-H26 67°; C8-C9-C11-O12 -35°; hydrogen bond O13-H···O2 1.74 Å	0.00
2	C1-O2-C3-C4 85°; C3-C4-C5-O6 64°; C4-C5-O6-H21 -176°; C8-C9-S10-H26 178°; C8-C9-C11-O12 178°	0.22
3	C1-O2-C3-C4 85°; C3-C4-C5-O6 65°; C4-C5-O6-H21 -174°; C8-C9-S10-H26 47°; C8-C9-C11-O12 -14°	0.80
4	C1-O2-C3-C4 162°; C3-C4-C5-O6 69°; C4-C5-O6-H21 -37°; C8-C9-S10-H26 165°; C8-C9-C11-O12 -147°; hydrogen bond O6-H···O2 2.05 Å	1.18
5	C1-O2-C3-C4 81°; C3-C4-C5-O6 -179°; C4-C5-O6-H21 -62°; C8-C9-S10-H26 -177°; C8-C9-C11-O12 -6°	1.45